Relaxed molecules: computed positions (Å); atoms in the order of the SMILES, hydrogens last

# CC(C)/C=C/C=C\C=C\C1CCC1

33
CC(C)/C=C/C=C\C=C\C1CCC1
C 0.542 4.983 -0.730
C -0.638 4.032 -0.531
C -1.958 4.763 -0.770
C -0.517 2.850 -1.442
C -0.335 1.583 -1.040
C -0.212 0.471 -1.961
C -0.001 -0.821 -1.629
C 0.147 -1.348 -0.288
C 0.365 -2.649 -0.032
C 0.533 -3.234 1.319
C -0.338 -4.452 1.725
C 0.881 -5.020 2.481
C 1.775 -4.123 1.599
H 0.450 5.852 -0.078
H 0.574 5.338 -1.762
H 1.487 4.487 -0.514
H -0.621 3.667 0.499
H -2.005 5.131 -1.797
H -2.050 5.620 -0.103
H -2.809 4.105 -0.608
H -0.574 3.058 -2.508
H -0.275 1.381 0.023
H -0.297 0.717 -3.013
H 0.071 -1.547 -2.431
H 0.084 -0.662 0.548
H 0.431 -3.341 -0.869
H 0.457 -2.457 2.081
H -1.253 -4.256 2.279
H -0.572 -5.057 0.848
H 1.047 -6.094 2.452
H 0.891 -4.686 3.517
H 2.077 -4.642 0.689
H 2.645 -3.649 2.046

# O/N=C(\Cc1ccccc1)OC(F)(F)F

23
O/N=C(\Cc1ccccc1)OC(F)(F)F
O -0.759 1.566 -2.549
N -1.082 0.212 -2.372
C -0.200 -0.376 -1.674
C 1.049 0.172 -1.069
C 0.862 0.437 0.407
C 1.321 -0.471 1.356
C 1.126 -0.231 2.713
C 0.467 0.920 3.129
C 0.001 1.828 2.184
C 0.196 1.588 0.829
O -0.361 -1.709 -1.371
C -1.526 -2.350 -1.664
F -2.577 -1.778 -1.098
F -1.744 -2.439 -2.967
F -1.405 -3.575 -1.179
H -1.477 1.864 -3.110
H 1.841 -0.559 -1.220
H 1.308 1.087 -1.594
H 1.832 -1.369 1.033
H 1.489 -0.942 3.442
H 0.317 1.107 4.182
H -0.512 2.725 2.501
H -0.170 2.291 0.091